Computed bond dissociation enthalpies (gas phase, 298.15 K, ±1.8 kJ/mol):

N#CCN=CCF

bond,radicals formed,bond dissociation enthalpy (kJ/mol)
C-N,[CH2]C#N + [N]=CCF,273.9
C-H,N#C[CH]N=CCF + hydrogen atom ([H]),348.0
C-H,N#CCN=C[CH]F + hydrogen atom ([H]),365.7
C-C,[CH]=NCC#N + [CH2]F,379.9
C-F,[CH2]C=NCC#N + fluorine atom ([F]),414.1
C-H,N#CCN=[C]CF + hydrogen atom ([H]),414.4
C-C,[C]#N + [CH2]N=CCF,437.3

N#CCN=CCN

bond,radicals formed,bond dissociation enthalpy (kJ/mol)
C-N,[CH2]C#N + [N]=CCN,273.6
C-H,N#CCN=C[CH]N + hydrogen atom ([H]),311.3
C-N,[CH2]C=NCC#N + amino radical ([NH2]),315.9
C-H,N#C[CH]N=CCN + hydrogen atom ([H]),348.7
C-C,[CH]=NCC#N + [CH2]N,355.9
C-H,N#CCN=[C]CN + hydrogen atom ([H]),408.7
N-H,N#CCN=CC[NH] + hydrogen atom ([H]),422.2
C-C,[C]#N + [CH2]N=CCN,444.4

N#CCN=Cc1ccc(C(F)(F)F)cc1

bond,radicals formed,bond dissociation enthalpy (kJ/mol)
C-N,[CH2]C#N + [N]=Cc1ccc(C(F)(F)F)cc1,279.5
C-H,N#C[CH]N=Cc1ccc(C(F)(F)F)cc1 + hydrogen atom ([H]),332.6
C-H,N#CCN=[C]c1ccc(C(F)(F)F)cc1 + hydrogen atom ([H]),415.6
C-C,[C]#N + [CH2]N=Cc1ccc(C(F)(F)F)cc1,418.5
C-C,[CH]=NCC#N + FC(F)(F)c1cc[c]cc1,447.9
C-C,N#CCN=Cc1cc[c]cc1 + F[C](F)F,459.5
C-H,N#CCN=Cc1[c]cc(C(F)(F)F)cc1 + hydrogen atom ([H]),476.0
C-H,N#CCN=Cc1c[c]c(C(F)(F)F)cc1 + hydrogen atom ([H]),478.6
C-F,N#CCN=Cc1ccc([C](F)F)cc1 + fluorine atom ([F]),488.6